Calculated positions (nm), relaxed positions (nm), forces (kJ/mol/nm, ±9) and work on the way back, half of force times distance (kJ/mol), a distorted molecule. Atoms in the order of the SMILES, hydrogens last

CC(=O)NC(=O)CC(=O)CF:

19
positions, relaxed positions, forces, work
C 0.1125 0.2753 0.0145 0.1126 0.2750 0.0106 371 409 -2916 5.6
C 0.0751 0.1311 0.0146 0.0763 0.1290 0.0130 -18 -735 346 0.5
O 0.1019 0.0523 -0.0735 0.0988 0.0535 -0.0792 -39 273 -203 0.8
N 0.0079 0.0923 0.1304 0.0139 0.0895 0.1299 155 301 -396 0.1
C -0.0447 -0.0305 0.1655 -0.0391 -0.0352 0.1643 135 -1391 35 3.6
O -0.0940 -0.0453 0.2760 -0.0919 -0.0480 0.2721 236 100 -927 1.9
C -0.0281 -0.1469 0.0628 -0.0258 -0.1470 0.0648 1979 592 618 2.9
C -0.1040 -0.1205 -0.0638 -0.1042 -0.1179 -0.0612 1917 -1470 631 -1.3
O -0.1922 -0.0427 -0.0699 -0.1952 -0.0385 -0.0650 -1993 1700 -308 5.8
C -0.0616 -0.1970 -0.1862 -0.0657 -0.1937 -0.1862 -2146 -1565 1567 1.8
F 0.0174 -0.3050 -0.1588 0.0164 -0.3008 -0.1568 379 -156 128 -0.4
H 0.1699 0.3023 0.0972 0.1680 0.3029 0.1001 660 377 1553 1.7
H 0.0241 0.3376 0.0059 0.0217 0.3349 0.0066 -142 52 224 0.2
H 0.1768 0.2991 -0.0765 0.1725 0.2946 -0.0776 -882 -549 1052 2.6
H -0.0036 0.1615 0.2016 -0.0023 0.1593 0.2006 -133 256 263 -0.5
H 0.0850 -0.1622 0.0354 0.0783 -0.1651 0.0394 -2096 267 653 7.9
H -0.0657 -0.2368 0.1109 -0.0664 -0.2367 0.1116 11 -97 33 0.0
H -0.0138 -0.1291 -0.2445 -0.0121 -0.1252 -0.2517 1496 1665 -1959 11.6
H -0.1549 -0.2322 -0.2294 -0.1557 -0.2304 -0.2353 107 -25 -393 1.1

Sum of the work: 46.0 kJ/mol. Energy above the relaxed shape: 46.1 kJ/mol